## Computed geometry and vibrations (gas phase, Å, at the energy minimum)

### CC(C)CCCCO, C7H16O

Vibrational wavenumbers, cm⁻¹: 39, 72, 111, 128, 164, 228, 248, 258, 285, 303, 382, 431, 441, 521, 746, 821, 838, 909, 930, 948, 965, 978, 1038, 1071, 1087, 1107, 1144, 1174, 1204, 1224, 1245, 1278, 1299, 1324, 1338, 1349, 1376, 1393, 1406, 1415, 1422, 1456, 1481, 1484, 1496, 1502, 1510, 1512, 1519, 1527, 2998, 2999, 3012, 3024, 3024, 3027, 3030, 3042, 3044, 3068, 3090, 3095, 3100, 3108, 3116, 3860
Zero-point energy: 139.8 kcal/mol
Entropy at 298.15 K (vibrations below 60 cm^-1 counted as 60): 419.8 J/(mol K)
Rotational constants (GHz): 4.720, 0.712, 0.683

24
CC(C)CCCCO
H -3.27 0.23 -1.11
H 1.32 0.63 -0.10
C 0.97 -0.14 1.87
H -0.46 1.23 -1.78
H 0.30 -0.86 2.36
H 2.54 -0.62 3.25
C -0.79 0.28 0.10
H -1.45 -0.49 0.52
H 0.77 0.83 2.32
C -2.57 0.97 -1.52
H -1.24 -0.67 -3.21
C -1.13 0.47 -1.37
H 4.16 0.22 1.81
O 3.25 0.47 1.63
H 0.10 -1.15 -2.17
C 0.66 -0.09 0.38
C 2.39 -0.54 2.17
H 2.62 -1.51 1.72
H -1.02 1.21 0.64
H -2.72 1.90 -0.98
H -2.83 1.13 -2.56
H -1.55 -1.62 -1.75
H 0.89 -1.07 -0.06
C -0.94 -0.81 -2.17

### N#C[C@H]1COC(=O)[C@H]1c1ccc([N+](=O)[O-])cc1, C11H8N2O4

Vibrational wavenumbers, cm⁻¹: 30, 47, 56, 70, 114, 117, 157, 197, 202, 261, 302, 339, 385, 416, 448, 494, 503, 530, 555, 583, 638, 669, 694, 712, 732, 767, 824, 849, 866, 877, 901, 915, 985, 996, 1036, 1049, 1052, 1082, 1096, 1128, 1135, 1180, 1207, 1212, 1234, 1268, 1282, 1322, 1339, 1348, 1361, 1386, 1410, 1450, 1530, 1538, 1589, 1652, 1657, 1865, 2299, 3071, 3080, 3116, 3157, 3183, 3192, 3237, 3238
Zero-point energy: 113.2 kcal/mol
Entropy at 298.15 K (vibrations below 60 cm^-1 counted as 60): 500.6 J/(mol K)
Rotational constants (GHz): 0.903, 0.286, 0.248

25
N#C[C@H]1COC(=O)[C@H]1c1ccc([N+](=O)[O-])cc1
H 2.69 1.69 -1.39
C 0.72 -1.27 0.70
O 0.45 3.10 -0.66
H -1.38 1.39 0.43
H 0.08 -3.29 1.09
C 0.64 2.21 -1.77
C -1.05 0.37 0.55
H -3.05 -0.40 0.82
C 1.70 1.22 -1.29
H 2.25 0.91 0.81
C -0.21 -2.27 0.94
O -2.14 -4.11 1.44
C -1.55 -1.93 0.97
N 1.71 -1.02 -2.64
H -0.30 1.70 -1.99
O 0.77 3.04 1.56
C 0.85 2.50 0.50
N -2.55 -2.98 1.22
C 1.71 -0.03 -2.04
O -3.73 -2.66 1.19
H 0.95 2.80 -2.62
C 1.36 1.10 0.21
C -1.99 -0.63 0.78
H 1.77 -1.52 0.67
C 0.31 0.05 0.51

### N#C[C@H]1COC(=O)[C@@H]1c1ccc([N+](=O)[O-])cc1, C11H8N2O4

Vibrational wavenumbers, cm⁻¹: 21, 45, 56, 58, 106, 124, 167, 184, 217, 250, 295, 324, 407, 416, 465, 470, 505, 523, 531, 596, 620, 641, 690, 703, 724, 764, 846, 849, 863, 878, 921, 935, 985, 995, 1032, 1036, 1080, 1089, 1105, 1125, 1134, 1170, 1204, 1214, 1221, 1263, 1302, 1324, 1345, 1358, 1368, 1386, 1413, 1452, 1531, 1539, 1589, 1654, 1657, 1863, 2299, 3045, 3068, 3078, 3156, 3188, 3196, 3237, 3237
Zero-point energy: 113.1 kcal/mol
Entropy at 298.15 K (vibrations below 60 cm^-1 counted as 60): 503.2 J/(mol K)
Rotational constants (GHz): 0.957, 0.255, 0.217

25
N#C[C@H]1COC(=O)[C@@H]1c1ccc([N+](=O)[O-])cc1
C -0.27 0.26 -0.19
C -2.14 -1.29 0.61
H 0.97 -0.55 -3.25
N 1.16 0.31 3.65
H -1.75 -1.47 3.43
H -0.90 -2.96 2.96
C -1.27 -2.01 2.61
O -2.22 -2.25 1.57
C 0.99 2.10 -1.14
H 0.50 -1.78 1.38
C 0.58 -0.34 2.89
H -1.51 0.50 1.53
C 1.23 1.31 -2.25
C 0.75 0.02 -2.36
H 0.02 2.16 0.77
H 1.38 3.10 -1.09
N 2.03 1.87 -3.35
H -0.40 -1.50 -1.41
C -0.19 -1.14 1.95
C -1.03 -0.31 0.97
O 2.26 1.15 -4.31
C -0.00 -0.50 -1.32
C 0.23 1.56 -0.10
O 2.42 3.02 -3.23
O -2.86 -1.27 -0.34

### N=C(CC(F)(F)F)[N+](=O)[O-], C3H3F3N2O2

Vibrational wavenumbers, cm⁻¹: 43, 56, 78, 141, 256, 325, 373, 429, 442, 520, 536, 549, 633, 647, 770, 860, 866, 950, 1003, 1029, 1144, 1203, 1277, 1298, 1336, 1367, 1401, 1463, 1625, 1765, 3114, 3181, 3443
Zero-point energy: 48.8 kcal/mol
Entropy at 298.15 K (vibrations below 60 cm^-1 counted as 60): 399.9 J/(mol K)
Rotational constants (GHz): 2.466, 0.926, 0.800

13
N=C(CC(F)(F)F)[N+](=O)[O-]
N 1.67 -0.18 -0.67
C 0.27 -0.72 -0.43
F -2.15 0.88 -0.23
F -1.66 1.46 1.78
C -1.14 1.04 0.63
O 2.19 0.45 0.23
H -1.10 -1.01 1.14
N -0.25 -1.49 -1.26
O 2.17 -0.45 -1.75
H 0.35 -0.09 1.62
H 0.40 -1.64 -2.05
F -0.36 2.01 0.16
C -0.39 -0.25 0.83

### C=C(C)C(=O)C(=O)C#N, C6H5NO2

Vibrational wavenumbers, cm⁻¹: 31, 58, 135, 169, 210, 240, 283, 314, 365, 419, 471, 578, 627, 664, 734, 833, 895, 974, 986, 1034, 1074, 1205, 1378, 1422, 1455, 1482, 1500, 1676, 1720, 1756, 2268, 3052, 3121, 3146, 3164, 3265
Zero-point energy: 61.1 kcal/mol
Entropy at 298.15 K (vibrations below 60 cm^-1 counted as 60): 398.9 J/(mol K)
Rotational constants (GHz): 3.196, 1.136, 0.896

14
C=C(C)C(=O)C(=O)C#N
C -0.69 1.75 -0.24
C 0.35 -0.66 -0.19
O 0.09 0.73 1.70
H 0.53 -1.93 1.52
C -1.61 2.54 0.60
C -0.00 -0.88 -1.47
O -0.42 2.09 -1.36
H -0.55 -0.16 -2.05
H 0.27 -1.81 -1.95
H 1.34 -2.54 0.06
H 2.04 -1.20 1.00
N -2.39 3.16 1.20
C -0.07 0.56 0.51
C 1.11 -1.65 0.64

### FC(F)(F)c1ccc(S)cc1, C7H5F3S

Vibrational wavenumbers, cm⁻¹: 10, 77, 135, 159, 207, 276, 286, 388, 404, 414, 499, 505, 584, 597, 642, 715, 737, 794, 840, 846, 939, 970, 986, 1034, 1089, 1130, 1134, 1176, 1205, 1210, 1317, 1343, 1359, 1439, 1541, 1620, 1656, 2719, 3190, 3191, 3212, 3214
Zero-point energy: 65.5 kcal/mol
Entropy at 298.15 K (vibrations below 60 cm^-1 counted as 60): 412.7 J/(mol K)
Rotational constants (GHz): 2.840, 0.453, 0.419

16
FC(F)(F)c1ccc(S)cc1
H -2.52 1.85 -2.41
F 1.62 -1.24 2.53
C -0.80 1.32 -0.94
F 2.32 -2.11 0.70
H -0.83 -2.03 -0.40
F 0.46 -2.77 1.55
H 0.52 2.71 0.04
H 1.67 0.97 1.36
C 0.23 1.67 -0.06
C 0.49 -0.64 0.56
C 0.87 0.69 0.68
H -1.97 -0.30 -1.73
C 1.22 -1.69 1.34
C -1.18 -0.02 -1.06
C -0.53 -1.00 -0.31
S -1.58 2.61 -1.85